**Conformers, calculated (gas phase, atoms numbered as in the SMILES, hydrogens last, ±0.4 kJ/mol)**

NCc1cccc2cc(C(F)(F)F)[nH]c12

conformer	shape	relative energy (kJ/mol)
1	H16-N1-C2-C3 178°; N1-C2-C3-C4 140°; C8-C9-C10-F11 -127°; hydrogen bond N14-H···N1 2.25 Å	0.00
2	H16-N1-C2-C3 56°; N1-C2-C3-C4 101°; C8-C9-C10-F11 -110°	17.48
3	H16-N1-C2-C3 54°; N1-C2-C3-C4 100°; C8-C9-C10-F11 -9°	17.70
4	H16-N1-C2-C3 -58°; N1-C2-C3-C4 -68°; C8-C9-C10-F11 179°	25.56

NCc1cccc2cc([N+](=O)[O-])[nH]c12

conformer	shape	relative energy (kJ/mol)
1	H15-N1-C2-C3 -175°; N1-C2-C3-C4 -141°; C8-C9-N10-O11 178°; hydrogen bond N13-H···N1 2.27 Å	0.00
2	H15-N1-C2-C3 -58°; N1-C2-C3-C4 100°; C8-C9-N10-O11 -1°	16.23
3	H15-N1-C2-C3 -177°; N1-C2-C3-C4 -69°; C8-C9-N10-O11 180°	20.54